# Computed geometry and vibrations (isolated molecules, Å, at the energy minimum)

## CS(=O)(=O)[C@]12CCS[C@]1(CO)CCO2, C8H14O4S2

28
CS(=O)(=O)[C@]12CCS[C@]1(CO)CCO2
H -2.72 0.49 -1.45
O 0.56 -0.57 1.32
O 1.27 3.20 -0.21
H 2.35 -1.45 0.73
C 0.55 2.18 0.44
C -0.25 -0.22 0.23
H -2.38 -0.50 0.63
H -0.46 2.51 0.68
H -1.52 -2.66 1.15
C 0.52 0.90 -0.44
O -1.66 -1.76 -1.54
H 2.48 0.06 1.66
H 1.07 1.97 1.38
C -1.66 0.29 0.45
H -2.43 2.04 -0.63
H 0.82 3.36 -1.04
H -0.93 -3.89 0.01
H 2.67 1.15 -0.46
O 0.79 -2.14 -1.43
C 1.94 0.35 -0.47
S -0.44 -1.80 -0.78
C 1.94 -0.45 0.86
S -0.49 1.26 -1.89
C -2.01 1.06 -0.85
C -0.69 -2.97 0.53
H 0.22 -3.07 1.11
H -1.66 0.95 1.32
H 2.11 -0.31 -1.31

Harmonic vibrations (cm^-1): 58, 108, 136, 160, 177, 187, 197, 247, 249, 260, 284, 320, 326, 351, 369, 389, 462, 471, 487, 510, 545, 572, 631, 684, 738, 745, 780, 818, 842, 926, 937, 953, 965, 969, 975, 984, 1013, 1032, 1090, 1119, 1146, 1159, 1171, 1201, 1216, 1241, 1248, 1254, 1272, 1283, 1313, 1327, 1349, 1360, 1380, 1397, 1420, 1454, 1461, 1480, 1507, 1511, 1516, 1530, 3052, 3068, 3076, 3084, 3092, 3108, 3112, 3130, 3134, 3162, 3168, 3180, 3198, 3762
Zero-point energy: 142.4 kcal/mol
Entropy at 298.15 K (vibrations below 60 cm^-1 counted as 60): 475.9 J/(mol K)
Rotational constants (GHz): 0.927, 0.560, 0.465

## CS(=O)(=O)[C@]12CCS[C@@]1(CO)CCO2, C8H14O4S2

28
CS(=O)(=O)[C@]12CCS[C@@]1(CO)CCO2
O 0.52 -2.21 1.29
H -3.45 0.55 -0.05
C 1.13 -0.15 2.77
H -2.32 1.92 0.10
O 0.34 1.49 0.43
H 1.92 0.30 -1.66
C 0.89 1.99 -0.81
S -1.80 0.50 -1.78
H -1.82 -1.01 0.82
O -0.87 -2.47 -1.15
S 1.07 -0.88 1.17
H 0.22 2.77 -1.18
H 1.91 -0.70 3.30
C 0.96 0.81 -1.75
H 1.39 0.89 2.67
H -0.53 -2.73 -0.29
H -1.59 0.43 1.86
C -0.13 0.18 0.27
C -0.15 -0.11 -1.24
C 0.05 -1.56 -1.70
H 1.08 -1.86 -1.47
C -2.41 0.85 -0.11
H 1.87 2.42 -0.59
H 0.17 -0.29 3.27
H 0.80 1.10 -2.79
C -1.53 0.04 0.84
O 2.36 -0.71 0.55
H -0.07 -1.58 -2.78

Harmonic vibrations (cm^-1): 66, 90, 137, 153, 157, 182, 189, 197, 243, 248, 286, 290, 313, 339, 359, 400, 433, 481, 498, 540, 574, 629, 636, 669, 710, 730, 771, 846, 874, 909, 964, 972, 984, 990, 1007, 1016, 1052, 1054, 1085, 1120, 1130, 1150, 1166, 1198, 1203, 1227, 1241, 1253, 1289, 1321, 1342, 1347, 1354, 1359, 1395, 1410, 1452, 1456, 1466, 1474, 1487, 1494, 1509, 1526, 3028, 3064, 3066, 3069, 3074, 3078, 3089, 3121, 3130, 3136, 3144, 3172, 3192, 3751
Zero-point energy: 142.3 kcal/mol
Entropy at 298.15 K (vibrations below 60 cm^-1 counted as 60): 480.7 J/(mol K)
Rotational constants (GHz): 0.855, 0.560, 0.507

## CC(C)c1nncc([N+](=O)[O-])n1, C6H8N4O2

20
CC(C)c1nncc([N+](=O)[O-])n1
C -0.04 -0.56 0.37
H -1.55 -0.73 1.78
H -0.07 1.13 2.52
H -0.51 2.05 1.07
H -2.04 0.99 -0.70
N 0.37 -1.77 0.74
N 1.43 -2.31 0.15
N 0.55 0.19 -0.59
C -1.24 0.02 1.06
C -2.36 0.26 0.05
C 2.06 -1.63 -0.80
H 2.91 -2.08 -1.27
O 3.24 -0.13 -2.72
N 2.27 0.42 -2.21
C 1.58 -0.37 -1.15
C -0.86 1.31 1.78
H -2.64 -0.66 -0.46
H -3.23 0.66 0.56
H -1.73 1.71 2.30
O 1.84 1.51 -2.48

Harmonic vibrations (cm^-1): 18, 30, 110, 137, 146, 228, 251, 273, 292, 315, 387, 428, 477, 518, 591, 625, 690, 774, 803, 823, 891, 939, 942, 948, 982, 1008, 1079, 1108, 1136, 1152, 1204, 1231, 1313, 1355, 1373, 1402, 1413, 1418, 1441, 1496, 1499, 1511, 1525, 1552, 1604, 1646, 3041, 3042, 3085, 3121, 3124, 3125, 3130, 3248
Zero-point energy: 94.4 kcal/mol
Entropy at 298.15 K (vibrations below 60 cm^-1 counted as 60): 435.1 J/(mol K)
Rotational constants (GHz): 1.611, 0.668, 0.525